Enthalpies of isomers of C10H14O2S, calculated (gas phase, 298.15 K, from a machine-learned potential, ±1 kJ/mol):

isomer: enthalpy above the lowest of these (kJ/mol)
Cc1ccc([C@H](O)C[S@@](C)=O)cc1: 0
Cc1ccc([C@H](O)C[S@](C)=O)cc1: 1